## Calculated reaction energies (isolated molecules, 298.15 K, ±2 to 5 kJ/mol)

| reaction | reaction enthalpy (kJ/mol) | Gibbs energy of reaction (kJ/mol) | log10 K |
| --- | --- | --- | --- |
| O=[N+]([O-])COS(=O)(=O)c1ccccc1 + ClCl ⇌ O=[N+]([O-])C(Cl)OS(=O)(=O)c1ccccc1 + Cl | -95 | -91 | 16.0 |
| CCOC1CC(CN)C1NC(=O)c1ccc2ccccc2c1 + C ⇌ CC + COC1CC(CN)C1NC(=O)c1ccc2ccccc2c1 | 30 | 23 | -4.1 |
| CCc1c[nH]c(F)n1 + C ⇌ CC + Cc1c[nH]c(F)n1 | 11 | 7 | -1.3 |